Computed conformers (isolated molecules, atoms numbered as in the SMILES, hydrogens last, ±0.4 kJ/mol)

**CS/C=C(/C)C(C)C**

conformer,shape,relative energy (kJ/mol)
1,C1-S2-C3-C4 -153°; C3-C4-C6-C7 141°,0.0
2,C1-S2-C3-C4 160°; C3-C4-C6-C7 94°,0.1
3,C1-S2-C3-C4 -161°; C3-C4-C6-C7 120°,1.3
4,C1-S2-C3-C4 -179°; C3-C4-C6-C7 63°,9.5

**N[C@@H]1CN[C@]2(N)[C@@H](/C(C[N+](=O)[O-])=N/O)C[C@@H]12**

conformer,shape,relative energy (kJ/mol)
1,H17-N1-C2-C3 55°; N4-C5-N6-H23 51°; C5-C7-C8-C9 -63°; C7-C8-C9-N10 -20°; C8-C9-N10-O11 -66°,0.0
2,H17-N1-C2-C3 -65°; N4-C5-N6-H23 -66°; C5-C7-C8-C9 -82°; C7-C8-C9-N10 32°; C8-C9-N10-O11 -107°,1.4
3,H17-N1-C2-C3 176°; N4-C5-N6-H23 56°; C5-C7-C8-C9 -68°; C7-C8-C9-N10 -108°; C8-C9-N10-O11 29°,1.6
4,H17-N1-C2-C3 -180°; N4-C5-N6-H23 -72°; C5-C7-C8-C9 -89°; C7-C8-C9-N10 109°; C8-C9-N10-O11 145°; hydrogen bond N6-H···O12 2.27 Å,3.2
5,H17-N1-C2-C3 -177°; N4-C5-N6-H23 -84°; C5-C7-C8-C9 150°; C7-C8-C9-N10 105°; C8-C9-N10-O11 153°; hydrogen bond N6-H···N13 2.28 Å,6.8

**C[C@@H](Oc1cc2cccnc2cc1C(F)F)[P@](C)CCl**

conformer,shape,relative energy (kJ/mol)
1,C1-C2-O3-C4 -135°; C2-O3-C4-C5 2°; C12-C13-C14-F15 12°; C1-C2-P17-C18 -78°; C2-P17-C19-Cl20 -79°,0.0
2,C1-C2-O3-C4 -84°; C2-O3-C4-C5 4°; C12-C13-C14-F15 9°; C1-C2-P17-C18 -75°; C2-P17-C19-Cl20 177°,0.6
3,C1-C2-O3-C4 -95°; C2-O3-C4-C5 -49°; C12-C13-C14-F15 106°; C1-C2-P17-C18 -78°; C2-P17-C19-Cl20 -75°,2.1
4,C1-C2-O3-C4 -85°; C2-O3-C4-C5 5°; C12-C13-C14-F15 108°; C1-C2-P17-C18 -85°; C2-P17-C19-Cl20 60°,3.2
5,C1-C2-O3-C4 -123°; C2-O3-C4-C5 8°; C12-C13-C14-F15 104°; C1-C2-P17-C18 173°; C2-P17-C19-Cl20 48°,5.1

**O=C(O)CC(=O)/N=C/O**

conformer,shape,relative energy (kJ/mol)
1,O1-C2-O3-H10 -1°; O1-C2-C4-C5 -9°; C2-C4-C5-O6 111°; C4-C5-N7-C8 136°; N7-C8-O9-H14 -2°,0.0
2,O1-C2-O3-H10 -179°; O1-C2-C4-C5 179°; C2-C4-C5-O6 0°; C4-C5-N7-C8 -177°; N7-C8-O9-H14 0°; hydrogen bond O3-H···O6 1.74 Å,1.6
3,O1-C2-O3-H10 3°; O1-C2-C4-C5 -97°; C2-C4-C5-O6 -2°; C4-C5-N7-C8 -153°; N7-C8-O9-H14 1°,3.0
4,O1-C2-O3-H10 -1°; O1-C2-C4-C5 128°; C2-C4-C5-O6 136°; C4-C5-N7-C8 149°; N7-C8-O9-H14 -1°,3.1
5,O1-C2-O3-H10 -176°; O1-C2-C4-C5 141°; C2-C4-C5-O6 -125°; C4-C5-N7-C8 160°; N7-C8-O9-H14 -1°; hydrogen bond O3-H···N7 1.85 Å,6.9